**Calculated geometry (gas phase, Å, at the energy minimum)**

42
C18H20N2O2
C -0.25 1.86 1.18
C 0.00 3.22 1.06
O 0.58 1.76 3.40
H -0.71 0.04 0.11
C -1.24 -2.43 5.94
N -1.81 -1.69 3.73
H -0.76 -1.19 -4.18
H 0.26 -1.28 6.96
H -0.51 3.56 -2.27
C -0.10 3.83 -0.18
C -0.94 0.88 -2.43
C -0.92 -0.70 3.87
C 0.06 -0.48 -4.31
C -0.66 1.71 -1.21
H 2.78 -2.57 -3.93
H 1.12 -2.93 -3.50
H 1.12 -1.78 -5.69
H -0.26 0.25 -5.06
C -0.15 -0.50 5.01
H 1.09 0.98 -3.12
H -1.40 -3.14 6.74
O 0.75 -0.71 -2.01
H 0.55 0.32 5.06
C -0.12 1.25 2.54
H 0.27 3.78 1.94
H -2.68 -3.32 4.61
C 1.97 -1.33 -2.38
H -1.67 0.10 -2.21
H 2.74 -0.56 -2.50
C -0.57 1.11 0.05
H -1.47 -0.18 2.00
H 0.07 4.89 -0.28
C 1.32 -1.21 -4.78
H 2.25 -1.97 -1.54
C 0.31 0.22 -2.99
C -0.32 -1.39 6.06
N -0.85 0.11 2.73
H -1.37 1.52 -3.21
C -1.95 -2.53 4.75
H 2.09 -0.47 -5.02
C -0.43 3.08 -1.31
C 1.82 -2.12 -3.66
SMILES: O=C(Nc1ccccn1)c1cccc(C[C@@H]2CCCCO2)c1

25
C12H10N2O
H 1.28 -1.71 -2.57
H 1.64 2.09 5.11
C 0.51 0.71 1.76
C -2.47 -0.80 -2.77
H -1.03 0.01 0.68
C 2.28 1.53 3.12
C 1.87 1.03 1.90
H 3.32 1.79 3.27
C -0.33 -0.66 -1.65
C 0.03 1.36 3.89
O 1.78 -0.10 -0.74
C 0.23 -1.48 -2.63
H -2.13 0.35 -1.01
C 0.58 -0.16 -0.58
N -0.39 0.87 2.72
H -3.51 -0.53 -2.84
C -0.56 -1.97 -3.67
H -2.52 -2.01 -4.55
H -0.72 1.47 4.66
N -0.05 0.20 0.58
C 1.35 1.70 4.14
C -1.68 -0.32 -1.73
C -1.91 -1.63 -3.74
H -0.12 -2.61 -4.42
H 2.55 0.87 1.08
SMILES: O=C(Nc1ccccn1)c1ccccc1

33
C15H12N4OS
N -0.08 2.24 0.06
C 2.00 -3.70 -2.50
H 0.55 1.70 -0.53
C 0.63 -2.87 -0.74
H -0.58 -2.26 0.75
N 0.13 -1.90 0.13
H 1.73 -5.81 -2.87
H 0.93 3.70 -2.06
S -1.79 4.44 0.12
H 2.74 -3.56 -3.26
H -0.35 5.96 -2.61
C -0.49 1.57 1.19
N -1.61 5.61 -1.02
C 0.48 -5.08 -1.29
C 0.41 -0.56 0.18
H 2.00 -1.64 -1.85
C -0.60 5.29 -1.80
H -0.37 -1.54 2.59
C -0.62 -0.49 2.47
C -0.25 0.17 1.30
C -1.14 2.22 2.25
C 0.09 4.09 -1.51
C -0.48 3.46 -0.42
H -1.31 3.28 2.20
H -1.52 -0.37 4.41
C -1.52 1.52 3.38
N 0.08 -4.06 -0.52
C 1.60 -2.63 -1.72
H -2.00 2.06 4.19
C -1.25 0.16 3.51
H 0.01 -6.03 -1.08
C 1.44 -4.96 -2.29
O 1.15 -0.02 -0.63
SMILES: O=C(Nc1ccccn1)c1ccccc1Nc1ccns1

21
C9H7N3OS
C -0.40 1.84 -1.71
C 0.00 4.06 -2.06
H 0.51 1.00 0.47
C 0.13 -0.96 0.74
C 0.41 -3.12 2.36
H 0.54 -3.95 3.04
N -0.64 3.80 -3.19
H -0.66 -4.22 0.86
C 0.16 2.97 -1.17
H 1.43 -1.70 3.62
C -0.25 -3.26 1.15
H -0.91 -2.24 -0.64
S -1.07 2.22 -3.23
N 0.06 0.23 0.01
H 0.36 5.06 -1.88
N 0.77 -0.80 1.90
C 0.90 -1.86 2.69
H 0.66 3.04 -0.22
C -0.52 0.45 -1.21
C -0.40 -2.17 0.31
O -1.09 -0.40 -1.87
SMILES: O=C(Nc1ccccn1)c1ccns1

23
C10H8N4O
H -0.43 -1.27 4.51
N -0.23 0.17 0.16
H -2.24 0.41 4.94
H -0.67 0.85 -0.44
C -0.78 -0.62 3.72
H 1.62 0.42 -5.45
N 0.23 0.68 -2.41
C 0.47 0.92 -3.70
N 2.17 -0.75 -3.85
C -0.71 0.15 1.48
H 2.50 -1.77 -2.07
H 0.56 -1.42 2.22
C 0.73 -0.60 -0.40
C -2.18 1.13 2.92
C -0.22 -0.71 2.46
H -0.11 1.70 -4.17
H -2.96 1.87 3.06
C 0.96 -0.28 -1.85
C -1.78 0.32 3.97
O 1.37 -1.47 0.16
C 1.44 0.21 -4.41
N -1.66 1.06 1.69
C 1.93 -1.00 -2.56
SMILES: O=C(Nc1ccccn1)c1cnccn1

31
C12H9N7O3
C 0.12 2.65 -0.39
H 1.03 4.59 -0.35
C -0.85 3.33 -2.85
C -0.68 1.81 -1.16
N 4.08 -0.16 1.90
H 0.78 -1.76 2.42
H -0.85 -4.66 1.52
C -0.07 4.25 -2.17
C -0.76 -0.14 0.38
N -1.07 0.52 -0.76
H -1.25 3.55 -3.83
O 1.55 -1.91 0.50
C -0.66 -2.57 1.05
N -2.58 -3.98 0.70
C 0.74 -2.44 1.57
N -1.15 2.12 -2.36
N 3.04 -1.02 2.09
H 0.47 2.34 0.58
O 3.20 -0.52 -0.05
H 1.14 -3.41 1.86
H -1.59 0.04 -1.47
O -0.07 0.31 1.29
C -2.66 -1.78 0.07
H -3.29 -1.00 -0.35
N 4.24 0.16 0.70
C -1.36 -1.51 0.48
C 0.42 3.90 -0.92
H 0.14 5.21 -2.61
C -1.33 -3.78 1.12
N -3.26 -2.96 0.18
C 2.56 -1.18 0.89
SMILES: O=C(Nc1ccccn1)c1cnncc1COc1nnno1